**Calculated geometry (gas phase, Å, at the energy minimum)**

CCOC(C)(C)[C@@H]1OCCC[C@@H]1[C@@H](C)c1cnc2ccccc2c1, C21H29NO2

53
CCOC(C)(C)[C@@H]1OCCC[C@@H]1[C@@H](C)c1cnc2ccccc2c1 C21H29NO2
C -3.209 0.404 -1.738
C -1.738 0.168 -1.991
O -1.251 -0.734 -1.007
C -0.125 -1.521 -1.386
C 0.987 -0.689 -2.021
C -0.569 -2.616 -2.357
C 0.403 -2.199 -0.116
O -0.630 -3.012 0.415
C -0.111 -4.011 1.275
C 0.605 -3.394 2.461
C 1.655 -2.400 1.972
C 1.047 -1.362 1.011
C 0.083 -0.379 1.717
C 0.466 -0.082 3.176
C -0.034 0.964 1.034
C -1.315 1.570 0.933
N -1.561 2.755 0.431
C -0.496 3.472 -0.035
C -0.736 4.745 -0.603
C 0.307 5.495 -1.085
C 1.631 5.007 -1.019
C 1.888 3.776 -0.470
C 0.830 2.981 0.033
C 1.035 1.701 0.601
H -3.606 1.102 -2.474
H -3.368 0.829 -0.750
H -3.757 -0.534 -1.810
H -1.602 -0.244 -2.994
H -1.181 1.110 -1.939
H 1.883 -1.300 -2.138
H 1.231 0.181 -1.418
H 0.693 -0.346 -3.012
H -1.356 -3.212 -1.905
H 0.270 -3.266 -2.608
H -0.938 -2.181 -3.286
H 1.205 -2.863 -0.479
H -0.960 -4.617 1.587
H 0.582 -4.649 0.709
H -0.132 -2.894 3.092
H 1.069 -4.180 3.059
H 2.151 -1.915 2.811
H 2.429 -2.949 1.429
H 1.880 -0.800 0.580
H -0.909 -0.835 1.709
H 0.421 -0.965 3.809
H 1.473 0.334 3.235
H -0.219 0.660 3.587
H -2.174 1.008 1.287
H -1.757 5.097 -0.641
H 0.119 6.467 -1.519
H 2.443 5.608 -1.404
H 2.900 3.396 -0.415
H 2.048 1.320 0.670

Rotational constants (GHz): 0.415, 0.172, 0.150

CCOC(C)(C)[C@@H]1OCCC[C@H]1[C@H](C)c1cnc2ccccc2c1, C21H29NO2

53
CCOC(C)(C)[C@@H]1OCCC[C@H]1[C@H](C)c1cnc2ccccc2c1 C21H29NO2
C 2.275 -2.811 -2.817
C 1.107 -1.938 -3.214
O 0.179 -1.980 -2.147
C -1.033 -1.231 -2.299
C -1.948 -1.951 -3.283
C -0.794 0.204 -2.752
C -1.649 -1.279 -0.889
O -3.008 -0.884 -1.039
C -3.784 -1.127 0.121
C -3.259 -0.342 1.307
C -1.784 -0.662 1.499
C -1.006 -0.401 0.202
C 0.512 -0.553 0.384
C 0.893 -1.876 1.057
C 1.150 0.623 1.099
C 2.573 0.643 1.197
N 3.290 1.584 1.760
C 2.620 2.643 2.303
C 3.370 3.666 2.927
C 2.734 4.751 3.477
C 1.326 4.859 3.420
C 0.580 3.879 2.817
C 1.212 2.747 2.248
C 0.488 1.702 1.622
H 2.737 -2.433 -1.906
H 1.942 -3.831 -2.634
H 3.025 -2.824 -3.607
H 0.655 -2.305 -4.140
H 1.446 -0.913 -3.390
H -1.463 -2.032 -4.254
H -2.882 -1.409 -3.408
H -2.171 -2.954 -2.919
H -1.723 0.762 -2.638
H -0.022 0.693 -2.160
H -0.505 0.243 -3.801
H -1.617 -2.333 -0.576
H -4.803 -0.844 -0.135
H -3.769 -2.200 0.349
H -3.836 -0.593 2.199
H -3.390 0.725 1.115
H -1.683 -1.718 1.764
H -1.364 -0.093 2.329
H -1.206 0.629 -0.111
H 0.960 -0.577 -0.609
H 1.972 -2.022 1.046
H 0.568 -1.902 2.097
H 0.444 -2.713 0.524
H 3.135 -0.177 0.762
H 4.445 3.561 2.955
H 3.309 5.530 3.956
H 0.839 5.720 3.855
H -0.498 3.956 2.770
H -0.589 1.789 1.569

Rotational constants (GHz): 0.389, 0.139, 0.116

CCOC(C)(C)O[C@@H]1CCCCO1, C10H20O3

33
CCOC(C)(C)O[C@@H]1CCCCO1 C10H20O3
C 1.138 3.143 -1.720
C 0.839 2.571 -0.355
O 1.621 1.393 -0.204
C 1.204 0.500 0.806
C 2.267 -0.579 0.842
C 1.043 1.174 2.155
O -0.092 -0.010 0.504
C -0.215 -0.733 -0.701
C -1.633 -0.535 -1.208
C -2.640 -1.217 -0.288
C -2.241 -2.677 -0.103
C -0.804 -2.755 0.376
O 0.083 -2.098 -0.524
H 2.202 3.345 -1.821
H 0.846 2.442 -2.499
H 0.593 4.075 -1.866
H 1.095 3.291 0.427
H -0.222 2.328 -0.260
H 3.208 -0.138 1.166
H 2.404 -1.016 -0.143
H 1.977 -1.366 1.534
H 1.960 1.697 2.418
H 0.215 1.878 2.139
H 0.834 0.421 2.912
H 0.519 -0.373 -1.422
H -1.830 0.534 -1.295
H -1.692 -0.973 -2.206
H -2.645 -0.714 0.681
H -3.645 -1.137 -0.702
H -2.892 -3.176 0.616
H -2.327 -3.207 -1.054
H -0.453 -3.783 0.428
H -0.715 -2.306 1.370

Rotational constants (GHz): 1.272, 0.529, 0.450

CCOC(C)(C)S(=O)(=O)c1snnc1Br, C7H11BrN2O3S2

26
CCOC(C)(C)S(=O)(=O)c1snnc1Br C7H11BrN2O3S2
C -2.388 -2.021 -0.308
C -0.886 -1.901 -0.380
O -0.601 -0.518 -0.633
C 0.735 -0.097 -0.678
C 0.764 1.183 -1.489
C 1.732 -1.121 -1.195
S 1.261 0.275 1.042
O 1.075 -0.910 1.830
O 2.524 0.944 1.018
C 0.028 1.403 1.615
S -1.368 0.847 2.388
N -1.942 2.386 2.657
N -1.143 3.296 2.203
C -0.029 2.778 1.613
Br 1.220 3.964 0.921
H -2.843 -1.675 -1.234
H -2.668 -3.060 -0.147
H -2.781 -1.425 0.514
H -0.419 -2.216 0.552
H -0.491 -2.508 -1.196
H 0.554 0.928 -2.526
H -0.006 1.870 -1.144
H 1.736 1.665 -1.423
H 1.766 -2.011 -0.572
H 2.725 -0.676 -1.220
H 1.447 -1.399 -2.209

Rotational constants (GHz): 0.580, 0.310, 0.248

CCO[C@@](C)(/C=C(/C(N)=O)c1nsc([Si](C)(C)C)n1)OC, C13H23N3O3SSi

44
CCO[C@@](C)(/C=C(/C(N)=O)c1nsc([Si](C)(C)C)n1)OC C13H23N3O3SSi
C 0.259 -0.820 -2.423
C 1.100 -1.410 -1.318
O 2.008 -0.393 -0.903
C 2.900 -0.755 0.125
C 3.822 0.437 0.318
C 2.214 -1.116 1.422
C 1.086 -0.600 1.920
C 0.593 -1.184 3.222
N -0.713 -0.938 3.513
O 1.326 -1.812 3.961
C 0.307 0.473 1.265
N 0.829 1.665 1.056
S -0.312 2.580 0.313
C -1.489 1.341 0.325
Si -3.252 1.458 -0.337
C -4.372 0.862 1.023
C -3.560 3.244 -0.768
C -3.375 0.365 -1.837
N -0.993 0.251 0.888
O 3.605 -1.937 -0.208
C 4.409 -1.843 -1.371
H -0.475 -1.546 -2.770
H -0.270 0.062 -2.063
H 0.884 -0.526 -3.265
H 1.653 -2.284 -1.665
H 0.473 -1.721 -0.478
H 4.583 0.194 1.058
H 4.298 0.695 -0.625
H 3.238 1.286 0.662
H 2.702 -1.884 2.008
H -1.338 -0.661 2.774
H -1.083 -1.426 4.309
H -4.284 1.489 1.911
H -4.114 -0.160 1.302
H -5.414 0.873 0.702
H -3.459 3.889 0.105
H -4.570 3.370 -1.161
H -2.865 3.595 -1.533
H -3.085 -0.657 -1.592
H -2.726 0.716 -2.640
H -4.399 0.347 -2.213
H 4.670 -2.862 -1.642
H 3.866 -1.375 -2.194
H 5.324 -1.281 -1.180

Rotational constants (GHz): 0.388, 0.179, 0.152